**Conformers, computed (isolated molecules, atoms numbered as in the SMILES, hydrogens last, ±0.1 kcal/mol)**

C[Si](C)(CCl)[C@H]1S[C@H](CC(=O)C2NCCN2)C[C@H]2CCS[C@H]21:

| conformer | shape | relative energy (kcal/mol) |
| --- | --- | --- |
| 1 | C1-Si2-C4-Cl5 58°; C1-Si2-C6-S7 76°; S7-C8-C9-C10 57°; C8-C9-C10-O11 70°; C9-C10-C12-N13 166°; Si2 on C6 equatorial; C9 on C8 axial; C19 on C18 equatorial; S21 on C22 axial; hydrogen bond N13-H···O11 2.23 Å | 0.00 |
| 2 | C1-Si2-C4-Cl5 -64°; C1-Si2-C6-S7 -49°; S7-C8-C9-C10 172°; C8-C9-C10-O11 -20°; C9-C10-C12-N13 154°; Si2 on C6 equatorial; C9 on C8 axial; C19 on C18 equatorial; S21 on C22 axial | 1.00 |
| 3 | C1-Si2-C4-Cl5 -174°; C1-Si2-C6-S7 55°; S7-C8-C9-C10 47°; C8-C9-C10-O11 -130°; C9-C10-C12-N13 60°; Si2 on C6 equatorial; C9 on C8 axial; C19 on C18 equatorial; S21 on C22 axial | 3.17 |
| 4 | C1-Si2-C4-Cl5 -60°; C1-Si2-C6-S7 -40°; S7-C8-C9-C10 169°; C8-C9-C10-O11 -12°; C9-C10-C12-N13 152° | 3.25 |
| 5 | C1-Si2-C4-Cl5 -63°; C1-Si2-C6-S7 -52°; S7-C8-C9-C10 -46°; C8-C9-C10-O11 -58°; C9-C10-C12-N13 -180°; Si2 on C6 equatorial; C9 on C8 axial; C19 on C18 equatorial; S21 on C22 axial; hydrogen bond N13-H···O11 2.19 Å | 3.62 |

C[Si](C)(CCl)c1cccc(B(O)O)c1NC(=O)c1nnon1:

| conformer | shape | relative energy (kcal/mol) |
| --- | --- | --- |
| 1 | C1-Si2-C4-Cl5 -84°; C1-Si2-C6-C7 -18°; C9-C10-B11-O12 146°; C10-B11-O12-H34 178°; C10-B11-O13-H35 179° | 0.00 |
| 2 | C1-Si2-C4-Cl5 -64°; C1-Si2-C6-C7 -5°; C9-C10-B11-O12 -37°; C10-B11-O12-H34 178°; C10-B11-O13-H35 179° | 0.10 |
| 3 | C1-Si2-C4-Cl5 -58°; C1-Si2-C6-C7 125°; C9-C10-B11-O12 -39°; C10-B11-O12-H34 178°; C10-B11-O13-H35 179° | 0.83 |
| 4 | C1-Si2-C4-Cl5 -60°; C1-Si2-C6-C7 -124°; C9-C10-B11-O12 128°; C10-B11-O12-H34 0°; C10-B11-O13-H35 -15° | 1.48 |
| 5 | C1-Si2-C4-Cl5 -60°; C1-Si2-C6-C7 -118°; C9-C10-B11-O12 7°; C10-B11-O12-H34 180°; C10-B11-O13-H35 -179° | 1.65 |